Conformers of N[C@@H](c1ccccc1)S(=O)(=O)N[C@@H]1C[C@@H]2C[C@@H]3CC[C@@H]3C[C@H]2N1 (computed, gas phase, atoms numbered as in the SMILES, hydrogens last, machine-learned potential, ±0.1 kcal/mol):

conformer,shape,energy above the lowest (kcal/mol)
1,H24-N1-C2-C3 176°; N1-C2-C3-C4 20°; N1-C2-S9-O10 48°; C2-S9-N12-C13 -126°; S9-N12-C13-C14 -163°,0.00
2,H24-N1-C2-C3 -62°; N1-C2-C3-C4 -136°; N1-C2-S9-O10 -65°; C2-S9-N12-C13 101°; S9-N12-C13-C14 -160°,0.22
3,H24-N1-C2-C3 178°; N1-C2-C3-C4 -163°; N1-C2-S9-O10 175°; C2-S9-N12-C13 -95°; S9-N12-C13-C14 -86°,0.51
4,H24-N1-C2-C3 -178°; N1-C2-C3-C4 -134°; N1-C2-S9-O10 61°; C2-S9-N12-C13 127°; S9-N12-C13-C14 -74°,0.74
5,H24-N1-C2-C3 -55°; N1-C2-C3-C4 -141°; N1-C2-S9-O10 -51°; C2-S9-N12-C13 78°; S9-N12-C13-C14 76°,1.71